## Computed conformers (isolated molecules, atoms numbered as in the SMILES, hydrogens last, ±0.004 eV)

### CP(C)[C@H](O)/C=C\B(O)O

| conformer | shape | energy above the lowest (eV) |
| --- | --- | --- |
| 1 | C1-P2-C4-O5 -68°; P2-C4-O5-H18 -70°; P2-C4-C6-C7 -172°; C6-C7-B8-O9 154°; C7-B8-O9-H21 179°; hydrogen bond O10-H···O5 1.83 Å | 0.000 |
| 2 | C1-P2-C4-O5 -175°; P2-C4-O5-H18 -49°; P2-C4-C6-C7 -106°; C6-C7-B8-O9 -171°; C7-B8-O9-H21 1° | 0.090 |
| 3 | C1-P2-C4-O5 -50°; P2-C4-O5-H18 171°; P2-C4-C6-C7 -92°; C6-C7-B8-O9 173°; C7-B8-O9-H21 -1° | 0.109 |

### CP(C)CO[SiH2][Si](C)(C)C

| conformer | shape | energy above the lowest (eV) |
| --- | --- | --- |
| 1 | C1-P2-C4-O5 -51°; P2-C4-O5-Si6 -180°; C4-O5-Si6-Si7 180°; O5-Si6-Si7-C8 60° | 0.000 |
| 2 | C1-P2-C4-O5 -51°; P2-C4-O5-Si6 150°; C4-O5-Si6-Si7 -69°; O5-Si6-Si7-C8 -65° | 0.032 |
| 3 | C1-P2-C4-O5 -50°; P2-C4-O5-Si6 174°; C4-O5-Si6-Si7 66°; O5-Si6-Si7-C8 -68° | 0.043 |
| 4 | C1-P2-C4-O5 -51°; P2-C4-O5-Si6 157°; C4-O5-Si6-Si7 69°; O5-Si6-Si7-C8 -61° | 0.047 |
| 5 | C1-P2-C4-O5 71°; P2-C4-O5-Si6 178°; C4-O5-Si6-Si7 179°; O5-Si6-Si7-C8 -59° | 0.069 |

### CS(=O)(=O)c1cccc(NCC2CC2)c1

| conformer | shape | energy above the lowest (eV) |
| --- | --- | --- |
| 1 | C1-S2-C5-C6 89°; C8-C9-N10-C11 166°; C9-N10-C11-C12 -174°; N10-C11-C12-C13 82° | 0.000 |
| 2 | C1-S2-C5-C6 -87°; C8-C9-N10-C11 -18°; C9-N10-C11-C12 -173°; N10-C11-C12-C13 81° | 0.008 |
| 3 | C1-S2-C5-C6 -85°; C8-C9-N10-C11 17°; C9-N10-C11-C12 174°; N10-C11-C12-C13 -82° | 0.019 |
| 4 | C1-S2-C5-C6 89°; C8-C9-N10-C11 160°; C9-N10-C11-C12 -65°; N10-C11-C12-C13 -151° | 0.023 |
| 5 | C1-S2-C5-C6 -85°; C8-C9-N10-C11 -23°; C9-N10-C11-C12 -65°; N10-C11-C12-C13 -82° | 0.038 |

### C=Cc1cnc(OC)nc1[N+](=O)[O-]

| conformer | shape | energy above the lowest (eV) |
| --- | --- | --- |
| 1 | C1-C2-C3-C4 -28°; N5-C6-O7-C8 180°; N9-C10-N11-O12 -123° | 0.000 |
| 2 | C1-C2-C3-C4 -29°; N5-C6-O7-C8 0°; N9-C10-N11-O12 -113° | 0.016 |

### CC(=O)Nc1cc(Oc2nnon2)nnn1

| conformer | shape | energy above the lowest (eV) |
| --- | --- | --- |
| 1 | C1-C2-N4-C5 -180°; C2-N4-C5-C6 1°; C6-C7-O8-C9 173°; C7-O8-C9-N10 -73° | 0.000 |
| 2 | C1-C2-N4-C5 -178°; C2-N4-C5-C6 1°; C6-C7-O8-C9 -170°; C7-O8-C9-N10 71° | 0.000 |
| 3 | C1-C2-N4-C5 178°; C2-N4-C5-C6 0°; C6-C7-O8-C9 -174°; C7-O8-C9-N10 75° | 0.003 |
| 4 | C1-C2-N4-C5 2°; C2-N4-C5-C6 180°; C6-C7-O8-C9 -171°; C7-O8-C9-N10 73° | 0.226 |
| 5 | C1-C2-N4-C5 -1°; C2-N4-C5-C6 -1°; C6-C7-O8-C9 173°; C7-O8-C9-N10 -74° | 0.242 |

### CC[C@H]1C(=O)OC[C@H]1C(N)=O

| conformer | shape | energy above the lowest (eV) |
| --- | --- | --- |
| 1 | C1-C2-C3-C4 174°; C7-C8-C9-N10 37°; C8-C9-N10-H21 178° | 0.000 |
| 2 | C1-C2-C3-C4 75°; C7-C8-C9-N10 36°; C8-C9-N10-H21 176° | 0.041 |
| 3 | C1-C2-C3-C4 -52°; C7-C8-C9-N10 -163°; C8-C9-N10-H21 0° | 0.071 |
| 4 | C1-C2-C3-C4 161°; C7-C8-C9-N10 -145°; C8-C9-N10-H21 -178° | 0.080 |
| 5 | C1-C2-C3-C4 -55°; C7-C8-C9-N10 33°; C8-C9-N10-H21 174° | 0.107 |